# Reaction energies (computed, gas phase, 298.15 K, machine-learned potential, ±0.6 kcal/mol)

reaction,ΔH (kcal/mol)
COC(O)(CF)CCC#N + ClCl (chlorine) -> COC(O)(CF)CC(Cl)C#N + Cl (hydrogen chloride),-23.1
COC(O)(CF)CCC#N + C (methane) -> CCF + COC(O)CCC#N,4.8
COC(O)(CF)CCC#N -> COC(=CCC#N)CF + O (water),19.1
COC(O)(CF)CCC#N + C (methane) -> CC#N (acetonitrile) + CCC(O)(CF)OC,2.6
COC(O)(CF)CCC#N -> COC(=CF)CCC#N + O (water),19.0
COC(O)(CF)CCC#N + ClCl (chlorine) -> COC(O)(CF)C(Cl)CC#N + Cl (hydrogen chloride),-25.0
COC(O)(CF)CCC#N + O (water) -> COC(O)(CF)CCC(N)=O,-16.9
CS(=O)(=O)N1CCCCC1=O + ClCl (chlorine) -> CS(=O)(=O)N1CCC(Cl)CC1=O + Cl (hydrogen chloride),-30.6
CS(=O)(=O)N1CCCCC1=O + ClCl (chlorine) -> CS(=O)(=O)N1C(=O)CCCC1Cl + Cl (hydrogen chloride),-32.4